## Conformers, calculated (gas phase, atoms numbered as in the SMILES, hydrogens last, ±0.1 kcal/mol)

### NCC(=O)/C=C(/O)C=O

conformer  shape                                                                                                                         ΔE (kcal/mol)
1          H10-N1-C2-C3 -55°; N1-C2-C3-O4 1°; C2-C3-C5-C6 -180°; C5-C6-O7-H15 -180°; C5-C6-C8-O9 -180°; hydrogen bond O7-H···O9 1.98 Å   0.00
2          H10-N1-C2-C3 145°; N1-C2-C3-O4 -11°; C2-C3-C5-C6 -175°; C5-C6-O7-H15 -179°; C5-C6-C8-O9 180°; hydrogen bond O7-H···O9 1.98 Å  0.71
3          H10-N1-C2-C3 76°; N1-C2-C3-O4 -145°; C2-C3-C5-C6 -176°; C5-C6-O7-H15 -180°; C5-C6-C8-O9 180°; hydrogen bond O7-H···O9 1.98 Å  1.76

### NCC(=O)/C=C(\O)C=O

conformer  shape                                                                                                                       ΔE (kcal/mol)
1          H10-N1-C2-C3 -57°; N1-C2-C3-O4 0°; C2-C3-C5-C6 -180°; C5-C6-O7-H15 0°; C5-C6-C8-O9 0°; hydrogen bond O7-H···O4 1.70 Å       0.00
2          H10-N1-C2-C3 -33°; N1-C2-C3-O4 15°; C2-C3-C5-C6 -178°; C5-C6-O7-H15 0°; C5-C6-C8-O9 -1°; hydrogen bond O7-H···O4 1.71 Å     0.84
3          H10-N1-C2-C3 -58°; N1-C2-C3-O4 0°; C2-C3-C5-C6 179°; C5-C6-O7-H15 0°; C5-C6-C8-O9 180°; hydrogen bond O7-H···O4 1.73 Å      1.24
4          H10-N1-C2-C3 76°; N1-C2-C3-O4 -159°; C2-C3-C5-C6 179°; C5-C6-O7-H15 0°; C5-C6-C8-O9 -1°; hydrogen bond O7-H···O4 1.67 Å     1.53
5          H10-N1-C2-C3 164°; N1-C2-C3-O4 154°; C2-C3-C5-C6 -177°; C5-C6-O7-H15 0°; C5-C6-C8-O9 -179°; hydrogen bond O7-H···O4 1.71 Å  2.23

### NCC(=O)/C=C(\O)CC(=O)O

conformer  shape                                                                                                                       ΔE (kcal/mol)
1          H12-N1-C2-C3 56°; N1-C2-C3-O4 -3°; C2-C3-C5-C6 178°; C5-C6-O7-H17 -1°; C5-C6-C8-C9 106°; hydrogen bond O7-H···O4 1.67 Å     0.00
2          H12-N1-C2-C3 -62°; N1-C2-C3-O4 -4°; C2-C3-C5-C6 179°; C5-C6-O7-H17 0°; C5-C6-C8-C9 122°; hydrogen bond O7-H···O4 1.67 Å     0.14
3          H12-N1-C2-C3 -57°; N1-C2-C3-O4 -1°; C2-C3-C5-C6 -179°; C5-C6-O7-H17 0°; C5-C6-C8-C9 0°; hydrogen bond O7-H···O4 1.65 Å      0.28
4          H12-N1-C2-C3 -151°; N1-C2-C3-O4 16°; C2-C3-C5-C6 -178°; C5-C6-O7-H17 -1°; C5-C6-C8-C9 -19°; hydrogen bond O7-H···O4 1.66 Å  1.08
5          H12-N1-C2-C3 164°; N1-C2-C3-O4 160°; C2-C3-C5-C6 -179°; C5-C6-O7-H17 0°; C5-C6-C8-C9 118°; hydrogen bond O7-H···O4 1.60 Å   1.92

### NCC(=O)/C=C(/O)OC(F)(F)F

conformer  shape                                                                                                                     ΔE (kcal/mol)
1          H13-N1-C2-C3 53°; N1-C2-C3-O4 0°; C2-C3-C5-C6 -2°; C5-C6-O7-H18 -9°; C5-C6-O8-C9 136°                                     0.00
2          H13-N1-C2-C3 59°; N1-C2-C3-O4 1°; C2-C3-C5-C6 173°; C5-C6-O7-H18 177°; C5-C6-O8-C9 102°                                   0.43
3          H13-N1-C2-C3 -58°; N1-C2-C3-O4 0°; C2-C3-C5-C6 -1°; C5-C6-O7-H18 162°; C5-C6-O8-C9 121°                                   0.60
4          H13-N1-C2-C3 -21°; N1-C2-C3-O4 10°; C2-C3-C5-C6 -6°; C5-C6-O7-H18 161°; C5-C6-O8-C9 124°; hydrogen bond N1-H···O4 2.14 Å  1.42

### NCC(=O)/C=C(\O)OC(F)(F)F

conformer  shape                                                                                                                      ΔE (kcal/mol)
1          H13-N1-C2-C3 58°; N1-C2-C3-O4 2°; C2-C3-C5-C6 180°; C5-C6-O7-H18 0°; C5-C6-O8-C9 180°; hydrogen bond O7-H···O4 1.53 Å      0.00
2          H13-N1-C2-C3 -57°; N1-C2-C3-O4 0°; C2-C3-C5-C6 -180°; C5-C6-O7-H18 0°; C5-C6-O8-C9 0°; hydrogen bond O7-H···O4 1.57 Å      0.18
3          H13-N1-C2-C3 -77°; N1-C2-C3-O4 164°; C2-C3-C5-C6 -180°; C5-C6-O7-H18 0°; C5-C6-O8-C9 178°; hydrogen bond O7-H···O4 1.43 Å  0.67
4          H13-N1-C2-C3 157°; N1-C2-C3-O4 -21°; C2-C3-C5-C6 177°; C5-C6-O7-H18 0°; C5-C6-O8-C9 -179°; hydrogen bond O7-H···O4 1.52 Å  0.97

### NCC(=O)/C=C(/O)c1ccc(C(F)(F)F)cc1

conformer  shape                                                                                       ΔE (kcal/mol)
1          H18-N1-C2-C3 57°; N1-C2-C3-O4 0°; C2-C3-C5-C6 -176°; C5-C6-O7-H23 -4°; C5-C6-C8-C9 138°     0.00
2          H18-N1-C2-C3 57°; N1-C2-C3-O4 0°; C2-C3-C5-C6 180°; C5-C6-O7-H23 -179°; C5-C6-C8-C9 88°     0.30
3          H18-N1-C2-C3 23°; N1-C2-C3-O4 -12°; C2-C3-C5-C6 -179°; C5-C6-O7-H23 -170°; C5-C6-C8-C9 54°  0.34
4          H18-N1-C2-C3 -44°; N1-C2-C3-O4 37°; C2-C3-C5-C6 46°; C5-C6-O7-H23 7°; C5-C6-C8-C9 -145°     0.82
5          H18-N1-C2-C3 -67°; N1-C2-C3-O4 -15°; C2-C3-C5-C6 8°; C5-C6-O7-H23 4°; C5-C6-C8-C9 62°       1.31